Calculated effects of one substituent (gas phase, 298.15 K, ±0.5 kcal/mol):

Bond dissociation enthalpy

substituent,molecule,product,bond dissociation enthalpy (kcal/mol)
aminomethyl,CCc1ccc(CN)[nH]1,CCc1[c]cc(CN)[nH]1 + [H],119.1
benzyl,CCc1ccc(Cc2ccccc2)[nH]1,CCc1[c]cc(Cc2ccccc2)[nH]1 + [H],119.1
H,CCc1ccc[nH]1,CCc1[c]cc[nH]1 + [H],119.2
acetyl,CCc1ccc(C(C)=O)[nH]1,CCc1[c]cc(C(C)=O)[nH]1 + [H],119.3
acetamido,CCc1ccc(NC(C)=O)[nH]1,CCc1[c]cc(NC(C)=O)[nH]1 + [H],119.4
ethynyl,C#Cc1ccc(CC)[nH]1,C#Cc1c[c]c(CC)[nH]1 + [H],119.5
carboxy,CCc1ccc(C(=O)O)[nH]1,CCc1[c]cc(C(=O)O)[nH]1 + [H],119.5
nitro,CCc1ccc([N+](=O)[O-])[nH]1,CCc1[c]cc([N+](=O)[O-])[nH]1 + [H],119.9

substituent,molecule,product,bond dissociation enthalpy (kcal/mol)
2-thienyl,FC(F)C(Cl)CCc1cccs1,[CH2]C(Cl)C(F)F + [CH2]c1cccs1,76.7
ethynyl,C#CCCC(Cl)C(F)F,C#C[CH2] + [CH2]C(Cl)C(F)F,79.7
methylthio,CSCCC(Cl)C(F)F,[CH2]SC + [CH2]C(Cl)C(F)F,82.8
amino,NCCC(Cl)C(F)F,[CH2]N + [CH2]C(Cl)C(F)F,84.1
H,CCC(Cl)C(F)F,[CH3] + [CH2]C(Cl)C(F)F,90.5
fluoro,FCCC(Cl)C(F)F,[CH2]F + [CH2]C(Cl)C(F)F,92.7

Loss of hydrogen from the alcohol

substituent,molecule,product,reaction enthalpy (kcal/mol)
tert-butyl,CC(C)(C)CC(O)CF,CC(C)(C)CC(=O)CF + [H][H],16.4
methyl,CCC(O)CF,CCC(=O)CF + [H][H],16.8
H,CC(O)CF,CC(=O)CF + [H][H],17.2
4-methoxyphenyl,COc1ccc(CC(O)CF)cc1,COc1ccc(CC(=O)CF)cc1 + [H][H],17.8
4-fluorophenyl,OC(CF)Cc1ccc(F)cc1,O=C(CF)Cc1ccc(F)cc1 + [H][H],17.9
vinyl,C=CCC(O)CF,C=CCC(=O)CF + [H][H],17.9
phenyl,OC(CF)Cc1ccccc1,O=C(CF)Cc1ccccc1 + [H][H],18.0
amino,NCC(O)CF,NCC(=O)CF + [H][H],18.2